Heats of reaction, calculated (isolated molecules, 298.15 K, ±2 to 5 kJ/mol)

reaction: reaction enthalpy (kJ/mol); Gibbs energy of reaction (kJ/mol)
CNc1cc[nH]c1 + nitric acid, O[N+](=O)[O-] ⇌ CNc1c[nH]c([N+](=O)[O-])c1 + water, O: -134; -128
CNc1cc[nH]c1 + chlorine, ClCl ⇌ CNc1cc[nH]c1Cl + hydrogen chloride, Cl: -114; -114
CNc1ccc(C(=O)NC2CNC2)c(N(C)c2cncnn2)c1 + chlorine, ClCl ⇌ CN(c1cncnn1)c1cc(NCCl)ccc1C(=O)NC1CNC1 + hydrogen chloride, Cl: -123; -119
CNc1ccc(C(=O)NC2CNC2)c(N(C)c2cncnn2)c1 + methane, C ⇌ CNc1ccc(C)c(N(C)c2cncnn2)c1 + O=CNC1CNC1: 45; 32
CNc1ccc(C(=O)c2ccnnn2)c(C(F)(F)F)c1 + methylamine, CN ⇌ CN=C(c1ccnnn1)c1ccc(NC)cc1C(F)(F)F + water, O: -6; -1
CNc1ccc(C(=O)c2ccnnn2)c(C(F)(F)F)c1 + hydroxylamine, NO ⇌ CNc1ccc(C(=NO)c2ccnnn2)c(C(F)(F)F)c1 + water, O: -44; -38